## Geometry (calculated, gas phase, Å, at the energy minimum)

26
C9H14O3
H 0.3560 0.5816 -1.7859
H 3.8741 -0.3053 -1.4191
C 2.6285 0.5192 0.8482
H 2.1724 -0.2013 1.5280
H -4.0177 2.3305 0.5192
H 2.4151 -0.1831 -2.5486
C -0.1782 -1.6222 -0.1803
H 0.4550 1.7459 -0.4596
H -0.1704 -1.9121 -1.2259
C -2.2037 1.2330 0.4237
H -3.6305 1.6737 -1.0911
O -1.6085 1.8674 1.2555
H -1.0243 -2.2401 1.7516
H -0.1602 0.0208 1.1640
H -0.9153 -3.5841 0.5004
C -3.6136 1.4820 -0.0205
C -0.3135 -0.1546 0.1001
C 2.0783 0.3581 -0.5375
H 3.7046 0.3607 0.8603
C 0.6279 0.7032 -0.7360
C -0.6092 -2.5961 0.8169
O -1.6755 0.1821 -0.2352
O 0.7796 -2.3060 0.6263
C 2.8285 -0.0662 -1.5559
H 2.4166 1.5174 1.2352
H -4.2160 0.5955 0.1663
SMILES: C=C(C)C[C@@H](OC(C)=O)[C@@H]1CO1